# Electron affinities of radicals, computed (isolated molecules, 298.15 K, ±2 kJ/mol)

radical	anion	electron affinity (kJ/mol)
[CH2]C(=O)OCC(=O)c1cccc(CO)c1	[CH2-]C(=O)OCC(=O)c1cccc(CO)c1	205
CC(=O)O[CH]C(=O)c1cccc(CO)c1	CC(=O)O[CH-]C(=O)c1cccc(CO)c1	220
CC(=O)OCC(=O)c1cccc(C[O])c1	CC(=O)OCC(=O)c1cccc(C[O-])c1	259
C[N]C(=O)C(N)c1ccc(C)cc1	C[N-]C(=O)C(N)c1ccc(C)cc1	280
CNC(=O)[C](N)c1ccc(C)cc1	CNC(=O)[C-](N)c1ccc(C)cc1	126
CNC(=O)C([NH])c1ccc(C)cc1	CNC(=O)C([NH-])c1ccc(C)cc1	170
[C]#Cc1cncc(F)c1	[C-]#Cc1cncc(F)c1	348
[C]#CCC1C=C1[SiH3]	[C-]#CCC1C=C1[SiH3]	296